Calculated enthalpies of isomers (isolated molecules, 298.15 K):

C11H13BF3N3O6 (±0.015 eV)

| isomer | enthalpy above the lowest of these (eV) |
| --- | --- |
| OCC[C@@H](O)[C@H](B(O)OCO)C(F)(F)c1cnc2nnoc2c1F | 0.000 |
| OCC[C@@H](O)[C@@H](B(O)OCO)C(F)(F)c1cnc2nnoc2c1F | 0.232 |

C19H28O2 (±0.04 eV)

| isomer | enthalpy above the lowest of these (eV) |
| --- | --- |
| CCOc1ccccc1CCC1(C(C)=O)CCCCCC1 | 0.000 |
| COc1cccc(O[C@@H]2CC[C@H]3CCCCCC[C@@H]3C2)c1 | 0.362 |